Computed positions (Å), a molecule relaxed and distorted. Atoms in the order of the SMILES, hydrogens last

**CS/C=C/C(=O)Cc1ccncc1**

0.285 eV higher:
atom  x (Å)   y (Å)   z (Å)
C1    -0.385  -2.479  4.182
S2    0.608   -2.364  2.682
C3    -0.527  -1.616  1.619
C4    -0.177  -1.254  0.323
C5    -1.312  -0.620  -0.462
O6    -2.438  -0.416  -0.049
C7    -0.905  -0.204  -1.867
C8    0.074   0.938   -1.804
C9    1.384   0.816   -2.253
C10   2.244   1.904   -2.141
N11   1.890   3.079   -1.617
C12   0.629   3.187   -1.186
C13   -0.304  2.162   -1.256
H14   0.251   -2.932  4.938
H15   -1.253  -3.111  4.019
H16   -0.687  -1.492  4.516
H17   -1.527  -1.443  2.004
H18   0.726   -1.377  -0.077
H19   -1.810  0.090   -2.396
H20   -0.451  -1.054  -2.378
H21   1.736   -0.108  -2.690
H22   3.266   1.827   -2.490
H23   0.354   4.143   -0.762
H24   -1.309  2.311   -0.885

Relaxed:
atom  x (Å)   y (Å)   z (Å)
C1    -0.385  -2.479  4.182
S2    0.608   -2.364  2.682
C3    -0.527  -1.616  1.619
C4    -0.256  -1.244  0.357
C5    -1.312  -0.620  -0.462
O6    -2.438  -0.416  -0.049
C7    -0.905  -0.204  -1.867
C8    0.074   0.938   -1.804
C9    1.384   0.816   -2.253
C10   2.244   1.904   -2.141
N11   1.890   3.079   -1.617
C12   0.629   3.187   -1.186
C13   -0.304  2.162   -1.256
H14   0.251   -2.932  4.938
H15   -1.253  -3.111  4.019
H16   -0.687  -1.492  4.516
H17   -1.527  -1.443  2.004
H18   0.726   -1.377  -0.077
H19   -1.810  0.090   -2.396
H20   -0.451  -1.054  -2.378
H21   1.736   -0.108  -2.690
H22   3.266   1.827   -2.490
H23   0.354   4.143   -0.762
H24   -1.309  2.311   -0.885